Calculated heats of reaction (isolated molecules, 298.15 K, ±3 kJ/mol)

| reaction | type | heat of reaction (kJ/mol) |
| --- | --- | --- |
| CC(=O)Cc1ccc(Cc2ccccc2)s1 + hydrogen cyanide, C#N ⇌ CC(O)(C#N)Cc1ccc(Cc2ccccc2)s1 | addition of hydrogen cyanide to the carbonyl group | -53 |
| CC(=O)Cc1ccc(Cc2ccccc2)s1 + hydroxylamine, NO ⇌ CC(Cc1ccc(Cc2ccccc2)s1)=NO + water, O | oxime formation | -48 |
| CC(=O)Cc1ccc(S)s1 + water, O ⇌ CC(O)(O)Cc1ccc(S)s1 | hydration of the carbonyl group | -32 |
| CC(=O)Cc1ccc(S)s1 + chlorine, ClCl ⇌ O=C(CCl)Cc1ccc(S)s1 + hydrogen chloride, Cl | chlorination of a saturated carbon | -106 |
| CC(=O)Nc1ccc(C#N)s1 + methane, C ⇌ ethane, CC + N#Cc1ccc(NC=O)s1 | exchange of groups with methane | 40 |
| CC(=O)Nc1ccc(C#N)s1 + methane, C ⇌ hydrogen cyanide, C#N + CC(=O)Nc1ccc(C)s1 | exchange of groups with methane | 37 |